Calculated positions (Å) and forces (meV/Å, ±9), distorted molecules. Atoms in the order of the SMILES, hydrogens last

## C#CC[C@H](O)/C=C/C(=O)COC

Energy above the relaxed shape: 1072 meV

24
positions, forces
C -4.524 -1.675 2.144 10200 11489 -6120
C -3.719 -0.731 1.657 -5479 -6245 3293
C -2.768 0.229 1.101 18 -27 -2
C -1.741 -0.489 0.211 63 -85 -30
O -1.053 -1.485 0.933 6 35 -16
C -0.761 0.494 -0.332 -43 34 -2
C 0.556 0.445 -0.129 33 -13 13
C 1.434 1.494 -0.706 8 -18 15
O 1.007 2.458 -1.309 -19 20 -14
C 2.932 1.354 -0.469 -4 -13 -9
O 3.370 0.030 -0.307 2 9 5
C 3.342 -0.682 -1.528 38 -13 -2
H -5.106 -2.317 2.493 -4728 -5166 2823
H -2.238 0.735 1.908 -4 -7 30
H -3.295 0.984 0.516 -35 0 3
H -2.283 -0.938 -0.630 -8 7 -1
H -1.714 -2.053 1.339 -16 -19 9
H -1.166 1.307 -0.927 5 -8 3
H 1.009 -0.350 0.446 -7 6 -2
H 3.448 1.858 -1.291 8 0 -3
H 3.165 1.880 0.458 1 5 7
H 3.990 -0.205 -2.270 -9 -6 10
H 3.705 -1.685 -1.322 -6 18 -3
H 2.329 -0.746 -1.934 -25 -2 -8

## NC(=O)C(=O)F

Energy above the relaxed shape: 609 meV

8
positions, forces
N -0.745 0.847 0.391 -1857 5639 957
C -0.437 -0.365 0.127 -424 -6991 -527
O -1.142 -1.420 0.342 2278 3782 -736
C 1.028 -0.502 -0.491 -2786 6 1857
O 1.671 0.466 -0.666 1335 61 -758
F 1.376 -1.766 -0.586 504 412 -442
H -1.713 1.106 0.739 1912 -883 -625
H -0.122 1.680 0.176 -963 -2026 273